Computed bond dissociation enthalpy by substituent (gas phase, 298.15 K, machine-learned potential, ±0.02 eV)

substituent,molecule,product,bond dissociation enthalpy (eV)
hydroxymethyl,CC(C)c1cccc2ccc(CO)cc12,CC(C)c1c[c]cc2ccc(CO)cc12 + [H],4.849
methoxycarbonyl,COC(=O)c1ccc2cccc(C(C)C)c2c1,COC(=O)c1ccc2c[c]cc(C(C)C)c2c1 + [H],4.877
H,CC(C)c1cccc2ccccc12 (1-isopropylnaphthalene),CC(C)c1c[c]cc2ccccc12 + [H],4.878
isopropyl,CC(C)c1ccc2cccc(C(C)C)c2c1,CC(C)c1ccc2c[c]cc(C(C)C)c2c1 + [H],4.878
vinyl,C=Cc1ccc2cccc(C(C)C)c2c1,C=Cc1ccc2c[c]cc(C(C)C)c2c1 + [H],4.880
cyclopropyl,CC(C)c1cccc2ccc(C3CC3)cc12,CC(C)c1c[c]cc2ccc(C3CC3)cc12 + [H],4.880
ethynyl,C#Cc1ccc2cccc(C(C)C)c2c1,C#Cc1ccc2c[c]cc(C(C)C)c2c1 + [H],4.881
formyl,CC(C)c1cccc2ccc(C=O)cc12,CC(C)c1c[c]cc2ccc(C=O)cc12 + [H],4.882
acetamido,CC(=O)Nc1ccc2cccc(C(C)C)c2c1,CC(=O)Nc1ccc2c[c]cc(C(C)C)c2c1 + [H],4.883
methylsulfonyl,CC(C)c1cccc2ccc(S(C)(=O)=O)cc12,CC(C)c1c[c]cc2ccc(S(C)(=O)=O)cc12 + [H],4.883
dimethylamino,CC(C)c1cccc2ccc(N(C)C)cc12,CC(C)c1c[c]cc2ccc(N(C)C)cc12 + [H],4.884
methylthio,CSc1ccc2cccc(C(C)C)c2c1,CSc1ccc2c[c]cc(C(C)C)c2c1 + [H],4.886

substituent,molecule,product,bond dissociation enthalpy (eV)
H,CCC(C)P(=O)(OC)OC,[CH2]C(CC)P(=O)(OC)OC + [H],4.356
methyl,CCCC(C)P(=O)(OC)OC,[CH2]C(CCC)P(=O)(OC)OC + [H],4.378
aminomethyl,COP(=O)(OC)C(C)CCCN,[CH2]C(CCCN)P(=O)(OC)OC + [H],4.385
cyano,COP(=O)(OC)C(C)CCC#N,[CH2]C(CCC#N)P(=O)(OC)OC + [H],4.391
fluoro,COP(=O)(OC)C(C)CCF,[CH2]C(CCF)P(=O)(OC)OC + [H],4.393
dimethylamino,COP(=O)(OC)C(C)CCN(C)C,[CH2]C(CCN(C)C)P(=O)(OC)OC + [H],4.399
bromo,COP(=O)(OC)C(C)CCBr,[CH2]C(CCBr)P(=O)(OC)OC + [H],4.413
carbamoyl,COP(=O)(OC)C(C)CCC(N)=O,[CH2]C(CCC(N)=O)P(=O)(OC)OC + [H],4.442

substituent,molecule,product,bond dissociation enthalpy (eV)
H,CC#CCC(=O)CO,[CH2]C#CC + O=[C]CO,3.227
hydroxy,CC#CCC(=O)C(O)O,[CH2]C#CC + O=[C]C(O)O,3.247
fluoro,CC#CCC(=O)C(O)F,[CH2]C#CC + O=[C]C(O)F,3.267
ethynyl,C#CC(O)C(=O)CC#CC,C#CC(O)[C]=O + [CH2]C#CC,3.268
4-methylphenyl,CC#CCC(=O)C(O)c1ccc(C)cc1,[CH2]C#CC + Cc1ccc(C(O)[C]=O)cc1,3.280
phenyl,CC#CCC(=O)C(O)c1ccccc1,[CH2]C#CC + O=[C]C(O)c1ccccc1,3.285
nitro,CC#CCC(=O)C(O)[N+](=O)[O-],[CH2]C#CC + O=[C]C(O)[N+](=O)[O-],3.316